Calculated bonds broken and formed (isolated molecules, 298.15 K, bond dissociation enthalpies in kcal/mol, machine-learned potential, ±0.5 kcal/mol):

COCNCOC + S (hydrogen sulfide) → COCS + COCN
Broken: C-N in COCNCOC 84.7, S-H in S (hydrogen sulfide) 90.9
Formed: C-S in COCS 72.4, N-H in COCN 102.3
ΔH = 175.6 - 174.7 = 0.9 kcal/mol

CC(=O)Nc1cccc(C(=O)CC(N)=O)c1 + [H][H] (hydrogen) → CC(=O)Nc1cccc(C(=O)CC=O)c1 + N (ammonia)
Broken: C-N in CC(=O)Nc1cccc(C(=O)CC(N)=O)c1 101.4, H-H in [H][H] (hydrogen) 104.1
Formed: C-H in CC(=O)Nc1cccc(C(=O)CC=O)c1 89.5, N-H in N (ammonia) 107.2
ΔH = 205.5 - 196.7 = 8.8 kcal/mol